## Computed geometry and vibrations (gas phase, Å, at the energy minimum)

### N=C(CF)C[C@@H]1CO1, C5H8FNO

Vibrational wavenumbers, cm⁻¹: 35, 86, 107, 181, 264, 349, 357, 431, 528, 645, 782, 848, 852, 918, 945, 968, 1061, 1072, 1104, 1119, 1148, 1164, 1180, 1248, 1276, 1289, 1315, 1363, 1442, 1456, 1468, 1495, 1534, 1714, 3046, 3061, 3115, 3117, 3119, 3140, 3214, 3450
Zero-point energy: 81.5 kcal/mol
Entropy at 298.15 K (vibrations below 60 cm^-1 counted as 60): 376.4 J/(mol K)
Rotational constants (GHz): 4.120, 1.190, 0.987

16
N=C(CF)C[C@@H]1CO1 C5H8FNO
N 1.555 -1.709 -0.860
H -0.140 0.935 -1.250
C -0.235 -0.102 -0.920
H 1.978 1.231 0.217
H -0.527 -0.717 -1.770
F 2.964 -0.332 1.006
C 1.088 -0.614 -0.419
H -1.492 -1.150 0.554
H -3.296 0.587 0.688
H -2.361 1.649 -0.484
H 1.133 0.351 1.499
C -1.294 -0.165 0.146
C -2.347 0.841 0.236
H 2.445 -1.911 -0.404
C 1.768 0.240 0.620
O -1.238 0.865 1.141

### Nc1cccc(/C=C/CCl)c1, C9H10ClN

Vibrational wavenumbers, cm⁻¹: 26, 60, 102, 132, 223, 255, 284, 300, 311, 394, 453, 476, 536, 581, 614, 641, 694, 721, 769, 794, 846, 877, 893, 922, 981, 986, 995, 1013, 1092, 1105, 1139, 1181, 1187, 1201, 1278, 1294, 1330, 1338, 1355, 1367, 1491, 1501, 1532, 1635, 1654, 1670, 1704, 3091, 3141, 3152, 3170, 3175, 3177, 3185, 3203, 3568, 3670
Zero-point energy: 106.5 kcal/mol
Entropy at 298.15 K (vibrations below 60 cm^-1 counted as 60): 430.1 J/(mol K)
Rotational constants (GHz): 2.188, 0.371, 0.327

21
Nc1cccc(/C=C/CCl)c1 C9H10ClN
H -3.434 0.797 -2.669
C 1.778 -1.098 1.935
C -0.162 0.332 1.855
C 0.776 -0.544 -0.182
C -0.197 0.222 0.464
C -1.258 0.918 -0.274
C -1.607 0.706 -1.548
Cl -2.050 2.453 -3.565
H -3.196 2.139 -1.530
C 0.821 -0.331 2.581
C 1.764 -1.206 0.541
H -0.906 0.931 2.363
H 0.843 -0.248 3.658
H 2.541 -1.613 2.505
N 2.696 -2.016 -0.112
C -2.700 1.456 -2.213
H 2.857 -1.768 -1.074
H 3.563 -2.135 0.385
H 0.777 -0.620 -1.262
H -1.096 -0.033 -2.152
H -1.811 1.660 0.294

### Nc1cccc(/C=C\CCl)c1, C9H10ClN

Vibrational wavenumbers, cm⁻¹: 42, 63, 126, 147, 224, 259, 293, 307, 399, 426, 469, 485, 537, 574, 631, 662, 697, 716, 755, 788, 817, 890, 907, 943, 961, 983, 997, 1013, 1055, 1094, 1135, 1182, 1186, 1202, 1273, 1290, 1304, 1345, 1355, 1440, 1492, 1501, 1533, 1634, 1653, 1669, 1691, 3101, 3151, 3165, 3175, 3176, 3182, 3186, 3202, 3568, 3672
Zero-point energy: 106.8 kcal/mol
Entropy at 298.15 K (vibrations below 60 cm^-1 counted as 60): 422.3 J/(mol K)
Rotational constants (GHz): 1.553, 0.597, 0.447

21
Nc1cccc(/C=C\CCl)c1 C9H10ClN
H -3.713 0.037 0.454
C 2.367 0.688 -0.689
H -3.093 -2.201 -0.298
C -0.379 0.770 -0.186
H 3.572 -0.877 0.981
H -0.428 2.377 -1.613
H 2.003 2.287 -2.061
H -1.363 -1.796 -0.296
C 0.195 1.659 -1.098
H 0.011 -0.791 1.241
C 1.560 1.606 -1.348
N 2.604 -1.137 0.888
H 2.227 -1.471 1.760
C -2.671 -0.185 0.261
Cl -2.173 -2.344 1.845
C 1.810 -0.186 0.246
C 0.438 -0.137 0.491
C -2.315 -1.626 0.195
C -1.828 0.838 0.061
H 3.429 0.652 -0.890
H -2.253 1.836 0.054

### CCO[C@@H](Cc1cc(CO)ccc1Cl)[C@@]1(NO)CCCSC1, C16H24ClNO3S

Vibrational wavenumbers, cm⁻¹: 16, 20, 29, 52, 56, 66, 82, 92, 104, 122, 131, 151, 163, 192, 224, 239, 252, 254, 268, 284, 315, 317, 331, 339, 350, 351, 361, 374, 400, 438, 457, 459, 507, 533, 566, 589, 611, 623, 684, 691, 720, 741, 776, 797, 823, 827, 842, 849, 868, 906, 921, 930, 937, 950, 965, 979, 991, 1005, 1008, 1056, 1068, 1076, 1077, 1080, 1105, 1129, 1133, 1137, 1158, 1162, 1187, 1192, 1197, 1208, 1218, 1251, 1258, 1283, 1303, 1308, 1312, 1322, 1324, 1330, 1338, 1351, 1368, 1381, 1386, 1397, 1398, 1410, 1418, 1446, 1450, 1464, 1468, 1478, 1486, 1492, 1494, 1508, 1512, 1518, 1520, 1534, 1621, 1651, 2988, 3025, 3028, 3031, 3034, 3036, 3045, 3049, 3055, 3058, 3090, 3094, 3104, 3112, 3114, 3129, 3134, 3137, 3153, 3193, 3211, 3477, 3833, 3837
Zero-point energy: 242.8 kcal/mol
Entropy at 298.15 K (vibrations below 60 cm^-1 counted as 60): 672.5 J/(mol K)
Rotational constants (GHz): 0.277, 0.173, 0.144

46
CCO[C@@H](Cc1cc(CO)ccc1Cl)[C@@]1(NO)CCCSC1 C16H24ClNO3S
H -1.215 -0.090 -2.581
C -1.323 2.839 -2.625
H -1.639 3.792 -3.047
C 2.384 -0.330 -1.425
C -3.232 -3.365 1.223
C 4.113 0.250 0.139
C 1.574 -0.839 -0.412
C 3.640 0.213 -1.161
C 2.088 -0.791 0.889
H 0.429 1.313 -1.180
C -0.948 -0.728 0.069
H -0.082 3.715 -1.117
H 4.696 -0.914 2.702
H -3.300 0.295 0.248
C -0.897 2.989 -1.173
C -1.487 0.581 -0.557
H -0.044 1.819 0.431
N -2.628 1.057 0.239
H 1.482 -1.186 1.697
H 4.230 0.599 -1.979
H -0.493 2.461 -3.229
H -1.733 3.377 -0.592
H -2.134 -1.769 2.178
H -1.120 -2.984 1.382
O -2.050 -1.626 0.129
C -2.025 0.300 -1.964
H 5.083 0.677 0.353
C 0.213 -1.435 -0.647
H -2.808 -0.456 -1.923
C 3.336 -0.259 1.182
S -2.737 1.730 -2.806
O 4.352 1.039 2.977
O -2.220 1.137 1.623
H -3.143 -4.011 0.351
H 0.005 -1.521 -1.709
H 0.228 -2.454 -0.254
C -2.058 -2.421 1.302
C 3.852 -0.233 2.596
H -3.275 -3.989 2.115
H 3.648 1.680 2.857
C -0.413 1.667 -0.584
H -0.640 -0.476 1.088
Cl 1.838 -0.318 -3.075
H -2.450 2.041 1.848
H 3.066 -0.569 3.278
H -4.163 -2.807 1.145